**Conformers of C#CN1CCO[C@H](CC)C1 (computed, gas phase, atoms numbered as in the SMILES, hydrogens last, machine-learned potential, ±0.004 eV)**

conformer,shape,energy above the lowest (eV)
1,O6-C7-C8-C9 62°,0.000
2,O6-C7-C8-C9 174°,0.020
3,O6-C7-C8-C9 -61°,0.044
4,O6-C7-C8-C9 59°,0.291
5,O6-C7-C8-C9 59°,0.296